## Reaction thermochemistry (computed, gas phase, 298.15 K, ±3 kJ/mol)

| reaction | type | ΔH (kJ/mol) | ΔG (kJ/mol) |
| --- | --- | --- | --- |
| COc1cnccc1[N+](=O)[O-] + chlorine (ClCl) -> COc1cnc(Cl)cc1[N+](=O)[O-] + hydrogen chloride (Cl) | chlorination of the aromatic ring | -121 | -119 |
| COc1cnccc1[N+](=O)[O-] + chlorine (ClCl) -> O=[N+]([O-])c1ccncc1OCCl + hydrogen chloride (Cl) | chlorination of a saturated carbon | -122 | -120 |
| COc1cnccc1[N+](=O)[O-] + 3 hydrogen ([H][H]) -> COc1cnccc1N + 2 water (O) | reduction of the nitro group with hydrogen | -500 | -485 |
| COc1cnccc1[N+](=O)[O-] + chlorine (ClCl) -> COc1c([N+](=O)[O-])ccnc1Cl + hydrogen chloride (Cl) | chlorination of the aromatic ring | -117 | -115 |
| COc1cnccc1[N+](=O)[O-] + nitric acid (O[N+](=O)[O-]) -> COc1c([N+](=O)[O-])ccnc1[N+](=O)[O-] + water (O) | nitration of the aromatic ring with nitric acid | -92 | -88 |
| COc1cnccc1[N+](=O)[O-] + nitric acid (O[N+](=O)[O-]) -> COc1cncc([N+](=O)[O-])c1[N+](=O)[O-] + water (O) | nitration of the aromatic ring with nitric acid | -88 | -81 |
| O=CCC(=O)Nc1cccc(Br)c1 + chlorine (ClCl) -> O=CC(Cl)C(=O)Nc1cccc(Br)c1 + hydrogen chloride (Cl) | chlorination of a saturated carbon | -102 | -98 |
| O=CCC(=O)Nc1cccc(Br)c1 + hydroxylamine (NO) -> O=C(CC=NO)Nc1cccc(Br)c1 + water (O) | oxime formation | -58 | -49 |
| O=CCC(=O)Nc1cccc(Br)c1 + chlorine (ClCl) -> O=CCC(=O)Nc1ccc(Cl)c(Br)c1 + hydrogen chloride (Cl) | chlorination of the aromatic ring | -113 | -110 |
| O=CCC(=O)Nc1cccc(Br)c1 + nitric acid (O[N+](=O)[O-]) -> O=CCC(=O)Nc1cccc(Br)c1[N+](=O)[O-] + water (O) | nitration of the aromatic ring with nitric acid | -90 | -83 |
| O=CCC(=O)Nc1cccc(Br)c1 + water (O) -> O=C(CC(O)O)Nc1cccc(Br)c1 | hydration of the carbonyl group | -39 | 12 |
| O=CCC(=O)Nc1cccc(Br)c1 + nitric acid (O[N+](=O)[O-]) -> O=CCC(=O)Nc1cc(Br)ccc1[N+](=O)[O-] + water (O) | nitration of the aromatic ring with nitric acid | -113 | -106 |
| O=CCC(=O)Nc1cccc(Br)c1 + methylamine (CN) -> CN=CCC(=O)Nc1cccc(Br)c1 + water (O) | imine formation with methylamine | -29 | -23 |
| O=CCC(=O)Nc1cccc(Br)c1 + hydrogen peroxide (OO) -> O=C(O)CC(=O)Nc1cccc(Br)c1 + water (O) | oxidation of the C(=O)-H group with hydrogen peroxide | -371 | -364 |
| CC(C)CC(=O)N(C)CCC(=O)O + water (O) -> CC(C)CC(=O)O + CNCCC(=O)O | hydrolysis of the C(=O)-N bond | 18 | 11 |
| CC(C)CC(=O)N(C)CCC(=O)O + chlorine (ClCl) -> CN(CCC(=O)O)C(=O)CC(C)(C)Cl + hydrogen chloride (Cl) | chlorination of a saturated carbon | -140 | -135 |
| CC(C)CC(=O)N(C)CCC(=O)O + methylamine (CN) -> CNC(=O)CCN(C)C(=O)CC(C)C + water (O) | condensation of the acid with methylamine | -38 | -33 |
| CC(C)CC(=O)N(C)CCC(=O)O -> CCN(C)C(=O)CC(C)C + carbon dioxide (O=C=O) | loss of carbon dioxide | -26 | -76 |
| CC(C)CC(=O)N(C)CCC(=O)O + chlorine (ClCl) -> CC(CCl)CC(=O)N(C)CCC(=O)O + hydrogen chloride (Cl) | chlorination of a saturated carbon | -125 | -124 |
| CC(C)CC(=O)N(C)CCC(=O)O + methane (C) -> ethane (CC) + CCCC(=O)N(C)CCC(=O)O | exchange of groups with methane | 15 | 9 |
| CC(C)CC(=O)N(C)CCC(=O)O + methane (C) -> CC(C)CC(=O)N(C)C + propionic acid (CCC(=O)O) | exchange of groups with methane | 19 | 2 |
| CC(C)CC(=O)N(C)CCC(=O)O + methanol (CO) -> COC(=O)CCN(C)C(=O)CC(C)C + water (O) | esterification with methanol | -21 | -15 |
| CCc1cccc(C=CCF)c1 + chlorine (ClCl) -> CC(Cl)c1cccc(C=CCF)c1 + hydrogen chloride (Cl) | chlorination of a saturated carbon | -126 | -122 |
| CCc1cccc(C=CCF)c1 + hydrogen bromide (Br) -> CCc1cccc(CC(Br)CF)c1 | addition of hydrogen bromide to the C=C bond | -67 | -17 |
| CCc1cccc(C=CCF)c1 + nitric acid (O[N+](=O)[O-]) -> CCc1cc(C=CCF)cc([N+](=O)[O-])c1 + water (O) | nitration of the aromatic ring with nitric acid | -129 | -123 |
| CCc1cccc(C=CCF)c1 + chlorine (ClCl) -> FCC=Cc1cccc(CCCl)c1 + hydrogen chloride (Cl) | chlorination of a saturated carbon | -120 | -117 |
| CCc1cccc(C=CCF)c1 + bromine (BrBr) -> CCc1cccc(C(Br)C(Br)CF)c1 | addition of bromine to the C=C bond | -107 | -55 |
| CCc1cccc(C=CCF)c1 + hydrogen ([H][H]) -> CCc1cccc(CCCF)c1 | hydrogenation of the C=C bond | -117 | -78 |
| CCc1cccc(C=CCF)c1 + methane (C) -> C=Cc1cccc(CC)c1 + CCF | exchange of groups with methane | 14 | 6 |
| CCc1cccc(C=CCF)c1 + chlorine (ClCl) -> CCc1ccc(Cl)c(C=CCF)c1 + hydrogen chloride (Cl) | chlorination of the aromatic ring | -120 | -118 |
| COC(=O)c1ncc(C(C)C)cn1 + chlorine (ClCl) -> COC(=O)c1ncc(C(C)C)c(Cl)n1 + hydrogen chloride (Cl) | chlorination of the aromatic ring | -128 | -124 |
| COC(=O)c1ncc(C(C)C)cn1 + chlorine (ClCl) -> COC(=O)c1ncc(C(C)(C)Cl)cn1 + hydrogen chloride (Cl) | chlorination of a saturated carbon | -126 | -120 |
| COC(=O)c1ncc(C(C)C)cn1 + methane (C) -> propane (CCC) + COC(=O)c1ncc(C)cn1 | exchange of groups with methane | 16 | 5 |
| COC(=O)c1ncc(C(C)C)cn1 + chlorine (ClCl) -> CC(C)c1cnc(C(=O)OCCl)nc1 + hydrogen chloride (Cl) | chlorination of a saturated carbon | -118 | -114 |
| COC(=O)c1ncc(C(C)C)cn1 + methane (C) -> ethane (CC) + CCc1cnc(C(=O)OC)nc1 | exchange of groups with methane | 16 | 11 |
| COC(=O)c1ncc(C(C)C)cn1 + nitric acid (O[N+](=O)[O-]) -> COC(=O)c1ncc(C(C)C)c([N+](=O)[O-])n1 + water (O) | nitration of the aromatic ring with nitric acid | -106 | -100 |
| COC(=O)c1ncc(C(C)C)cn1 + water (O) -> CC(C)c1cnc(C(=O)O)nc1 + methanol (CO) | hydrolysis of the C(=O)-O bond | 11 | 7 |
| O=C(C=CCc1ccccc1)CBr + hydrogen chloride (Cl) -> O=C(C=CCc1ccccc1)CCl + hydrogen bromide (Br) | exchange of bromine for chlorine | 12 | 11 |
| O=C(C=CCc1ccccc1)CBr + water (O) -> OC(O)(C=CCc1ccccc1)CBr | hydration of the carbonyl group | -21 | 29 |
| O=C(C=CCc1ccccc1)CBr + bromine (BrBr) -> O=C(CBr)C(Br)C(Br)Cc1ccccc1 | addition of bromine to the C=C bond | -100 | -48 |
| O=C(C=CCc1ccccc1)CBr + 1,3-butadiene (C=CC=C) -> O=C(CBr)C1CC=CCC1Cc1ccccc1 | Diels-Alder reaction with 1,3-butadiene | -159 | -96 |
| O=C(C=CCc1ccccc1)CBr + hydrogen chloride (Cl) -> O=C(CBr)C(Cl)CCc1ccccc1 | addition of hydrogen chloride to the C=C bond | -50 | -3 |
| O=C(C=CCc1ccccc1)CBr + ammonia (N) -> NCC(=O)C=CCc1ccccc1 + hydrogen bromide (Br) | exchange of bromine for amino | 9 | 8 |
| O=C(C=CCc1ccccc1)CBr + hydrogen ([H][H]) -> OC(C=CCc1ccccc1)CBr | hydrogenation of the C=O bond | -63 | -25 |
| O=C(C=CCc1ccccc1)CBr + methane (C) -> C=CC(=O)CBr + ethylbenzene (CCc1ccccc1) | exchange of groups with methane | 28 | 15 |